Conformers, computed (gas phase, atoms numbered as in the SMILES, hydrogens last, from a machine-learned potential, ±0.1 kcal/mol)

CC(=O)[C@@H]1S[C@H]2CC[C@@H]([C@@H](O)S(N)(=O)=O)NC[C@@H]21:

conformer: shape | energy above the lowest (kcal/mol)
- 1: C1-C2-C4-S5 -87°; C8-C9-C10-O11 108°; C9-C10-O11-H30 31°; C9-C10-S12-N13 -175°; C10-S12-N13-H31 59°; hydrogen bond O11-H···N16 1.93 Å | 0.00
- 2: C1-C2-C4-S5 -87°; C8-C9-C10-O11 156°; C9-C10-O11-H30 -14°; C9-C10-S12-N13 -174°; C10-S12-N13-H31 -139°; hydrogen bond O11-H···N16 1.89 Å | 0.46
- 3: C1-C2-C4-S5 -86°; C8-C9-C10-O11 76°; C9-C10-O11-H30 50°; C9-C10-S12-N13 -80°; C10-S12-N13-H31 -77°; hydrogen bond O11-H···N16 2.29 Å | 1.52
- 4: C1-C2-C4-S5 -88°; C8-C9-C10-O11 -69°; C9-C10-O11-H30 81°; C9-C10-S12-N13 156°; C10-S12-N13-H31 112°; hydrogen bond O11-H···O14 2.21 Å; hydrogen bond N16-H···O15 2.23 Å | 1.72
- 5: C1-C2-C4-S5 -87°; C8-C9-C10-O11 71°; C9-C10-O11-H30 29°; C9-C10-S12-N13 61°; C10-S12-N13-H31 -116°; hydrogen bond O11-H···N16 2.11 Å; hydrogen bond N16-H···O14 2.05 Å | 1.92

CCc1cc2cncnc2c(COC(F)(F)F)n1:

- 1: C1-C2-C3-C4 -111°; C10-C11-C12-O13 79°; C11-C12-O13-C14 -173°; C12-O13-C14-F15 -58° | 0.00
- 2: C1-C2-C3-C4 111°; C10-C11-C12-O13 77°; C11-C12-O13-C14 -174°; C12-O13-C14-F15 -59° | 0.03
- 3: C1-C2-C3-C4 110°; C10-C11-C12-O13 -70°; C11-C12-O13-C14 -74°; C12-O13-C14-F15 69° | 0.41
- 4: C1-C2-C3-C4 113°; C10-C11-C12-O13 -175°; C11-C12-O13-C14 94°; C12-O13-C14-F15 -53° | 0.48

C#C[C@@H](C)CCCO:

- 1: C2-C3-C5-C6 55°; C3-C5-C6-C7 56°; C5-C6-C7-O8 55°; C6-C7-O8-H20 178° | 0.00
- 2: C2-C3-C5-C6 51°; C3-C5-C6-C7 64°; C5-C6-C7-O8 -66°; C6-C7-O8-H20 -45° | 0.31
- 3: C2-C3-C5-C6 61°; C3-C5-C6-C7 179°; C5-C6-C7-O8 -61°; C6-C7-O8-H20 -66° | 0.34
- 4: C2-C3-C5-C6 61°; C3-C5-C6-C7 177°; C5-C6-C7-O8 62°; C6-C7-O8-H20 -179° | 0.55
- 5: C2-C3-C5-C6 -61°; C3-C5-C6-C7 178°; C5-C6-C7-O8 63°; C6-C7-O8-H20 -180° | 0.79

CS[C@@]12CCNCC[C@@H]1NCC2:

- 1: C1-S2-C3-C4 50° | 0.00
- 2: C1-S2-C3-C4 53° | 0.71
- 3: C1-S2-C3-C4 167° | 2.03
- 4: C1-S2-C3-C4 -67°; hydrogen bond N6-H···N10 2.26 Å | 2.53
- 5: C1-S2-C3-C4 173°; hydrogen bond N6-H···N10 2.20 Å | 3.12

CS[C@@]12CCNCC[C@H]1NCC2:

- 1: C1-S2-C3-C4 172° | 0.00
- 2: C1-S2-C3-C4 173° | 1.24
- 3: C1-S2-C3-C4 -44° | 1.32
- 4: C1-S2-C3-C4 69° | 4.01
- 5: C1-S2-C3-C4 59° | 4.03

C[C@@H](CCc1ccccc1)c1ccccc1:

- 1: C1-C2-C3-C4 -177°; C2-C3-C4-C5 60°; C3-C4-C5-C6 -113°; C1-C2-C11-C12 -67° | 0.00
- 2: C1-C2-C3-C4 -176°; C2-C3-C4-C5 -177°; C3-C4-C5-C6 86°; C1-C2-C11-C12 -61° | 0.74
- 3: C1-C2-C3-C4 -176°; C2-C3-C4-C5 178°; C3-C4-C5-C6 89°; C1-C2-C11-C12 117° | 0.74
- 4: C1-C2-C3-C4 -176°; C2-C3-C4-C5 -81°; C3-C4-C5-C6 111°; C1-C2-C11-C12 110° | 1.37
- 5: C1-C2-C3-C4 -63°; C2-C3-C4-C5 -59°; C3-C4-C5-C6 111°; C1-C2-C11-C12 122° | 1.38